# Heats of reaction, calculated (gas phase, 298.15 K, ±0.4 kcal/mol)

reaction	heat of reaction (kcal/mol)	ΔG (kcal/mol)
CB[N+](=O)[O-] + ClCl -> O=[N+]([O-])BCCl + Cl	-21.8	-21.1
CB[SiH3] + ClCl -> [SiH3]BCCl + Cl	-27.8	-26.5